Conformers (computed, isolated molecules, atoms numbered as in the SMILES, hydrogens last, machine-learned potential, ±0.1 kcal/mol)

C=C/C=C(\OC(F)(F)F)C(=O)c1ccc(N)cc1

conformer: shape, relative energy (kcal/mol)
- 1: C1-C2-C3-C4 179°; C3-C4-O5-C6 102°; C4-O5-C6-F7 173°; C3-C4-C10-O11 -28°; C4-C10-C12-C13 161°, 0.00
- 2: C1-C2-C3-C4 -180°; C3-C4-O5-C6 -106°; C4-O5-C6-F7 -173°; C3-C4-C10-O11 -145°; C4-C10-C12-C13 31°, 0.55
- 3: C1-C2-C3-C4 -179°; C3-C4-O5-C6 -106°; C4-O5-C6-F7 -172°; C3-C4-C10-O11 -145°; C4-C10-C12-C13 31°, 0.68
- 4: C1-C2-C3-C4 -178°; C3-C4-O5-C6 98°; C4-O5-C6-F7 116°; C3-C4-C10-O11 -153°; C4-C10-C12-C13 -150°, 2.16

Cc1ccc(COB(O)O)cc1

- 1: C4-C5-C6-O7 45°; C5-C6-O7-B8 86°; C6-O7-B8-O9 4°; O7-B8-O9-H20 179°; O7-B8-O10-H21 1°, 0.00
- 2: C4-C5-C6-O7 23°; C5-C6-O7-B8 -176°; C6-O7-B8-O9 -179°; O7-B8-O9-H20 1°; O7-B8-O10-H21 -180°, 0.36
- 3: C4-C5-C6-O7 44°; C5-C6-O7-B8 66°; C6-O7-B8-O9 -7°; O7-B8-O9-H20 -13°; O7-B8-O10-H21 177°, 2.14